## Enthalpies of homolysis, calculated (isolated molecules, 298.15 K, from a machine-learned potential, ±0.5 kcal/mol)

### CON1CCC(C=O)CC1=O

bond: radicals formed | enthalpy of homolysis (kcal/mol)
- C-H: CON1C[CH]C(C=O)CC1=O + hydrogen atom, [H] | 100.3
- C-H: [CH2]ON1CCC(C=O)CC1=O + hydrogen atom, [H] | 98.9
- C-H: CON1CCC(C=O)[CH]C1=O + hydrogen atom, [H] | 94.4
- C-H: CON1[CH]CC(C=O)CC1=O + hydrogen atom, [H] | 92.4
- C-H: CON1CCC([C]=O)CC1=O + hydrogen atom, [H] | 89.8
- C-H: CON1CC[C](C=O)CC1=O + hydrogen atom, [H] | 87.3
- C-C: CON1CC[CH]CC1=O + formyl radical, [CH]=O | 81.8
- N-O: methoxy radical, C[O] + O=CC1CC[N]C(=O)C1 | 60.4
- C-O: methyl radical, [CH3] + [O]N1CCC(C=O)CC1=O | 59.7

### CON1CCC(CN)CC1=O

- C-H: CON1C[CH]C(CN)CC1=O + hydrogen atom, [H] | 99.7
- N-H: CON1CCC(C[NH])CC1=O + hydrogen atom, [H] | 99.0
- C-H: [CH2]ON1CCC(CN)CC1=O + hydrogen atom, [H] | 98.1
- C-H: CON1CC[C](CN)CC1=O + hydrogen atom, [H] | 97.2
- C-H: CON1CCC(CN)[CH]C1=O + hydrogen atom, [H] | 94.1
- C-H: CON1CCC([CH]N)CC1=O + hydrogen atom, [H] | 92.0
- C-H: CON1[CH]CC(CN)CC1=O + hydrogen atom, [H] | 92.0
- C-N: [CH2]C1CCN(OC)C(=O)C1 + amino radical, [NH2] | 85.8
- C-C: CON1CC[CH]CC1=O + [CH2]N | 81.7
- N-O: methoxy radical, C[O] + NCC1CC[N]C(=O)C1 | 59.6
- C-O: methyl radical, [CH3] + NCC1CCN([O])C(=O)C1 | 58.3

### CON1CCC(CO)CC1=O

- O-H: CON1CCC(C[O])CC1=O + hydrogen atom, [H] | 105.2
- C-H: CON1C[CH]C(CO)CC1=O + hydrogen atom, [H] | 100.7
- C-H: [CH2]ON1CCC(CO)CC1=O + hydrogen atom, [H] | 99.0
- C-H: CON1CC[C](CO)CC1=O + hydrogen atom, [H] | 98.9
- C-H: CON1CCC([CH]O)CC1=O + hydrogen atom, [H] | 95.2
- C-H: CON1CCC(CO)[CH]C1=O + hydrogen atom, [H] | 95.2
- C-O: [CH2]C1CCN(OC)C(=O)C1 + hydroxyl radical, [OH] | 94.7
- C-H: CON1[CH]CC(CO)CC1=O + hydrogen atom, [H] | 92.4
- C-C: CON1CC[CH]CC1=O + [CH2]O | 86.3
- N-O: methoxy radical, C[O] + O=C1CC(CO)CC[N]1 | 60.2
- C-O: methyl radical, [CH3] + [O]N1CCC(CO)CC1=O | 59.0